**Bond strengths, calculated (isolated molecules, 298.15 K, ±0.5 kcal/mol)**

**COc1ccc(N(C)C)cn1**

bond: radicals formed; bond dissociation enthalpy (kcal/mol)
- C-O: [CH3] (methyl radical) + CN(C)c1ccc([O])nc1; 63.9
- C-O: C[O] (methoxy radical) + CN(C)c1cc[c]nc1; 103.9
- C-N: COc1cc[c]cn1 + C[N]C; 94.5
- C-N: C[N]c1ccc(OC)nc1 + [CH3] (methyl radical); 67.5
- C-H: [CH2]Oc1ccc(N(C)C)cn1 + [H] (hydrogen atom); 98.0
- C-H: COc1[c]cc(N(C)C)cn1 + [H] (hydrogen atom); 113.9
- C-H: COc1c[c]c(N(C)C)cn1 + [H] (hydrogen atom); 111.2
- C-H: [CH2]N(C)c1ccc(OC)nc1 + [H] (hydrogen atom); 90.5
- C-H: COc1ccc(N(C)C)[c]n1 + [H] (hydrogen atom); 106.3

**COc1ccc(NC(C)=O)cn1**

- C-O: [CH3] (methyl radical) + CC(=O)Nc1ccc([O])nc1; 68.2
- C-O: C[O] (methoxy radical) + CC(=O)Nc1cc[c]nc1; 104.3
- C-N: COc1cc[c]cn1 + CC([NH])=O; 110.0
- C-N: COc1ccc([NH])cn1 + C[C]=O (acetyl radical); 80.9
- C-C: COc1ccc(N[C]=O)cn1 + [CH3] (methyl radical); 88.2
- C-H: [CH2]Oc1ccc(NC(C)=O)cn1 + [H] (hydrogen atom); 98.2
- C-H: COc1[c]cc(NC(C)=O)cn1 + [H] (hydrogen atom); 114.5
- C-H: COc1c[c]c(NC(C)=O)cn1 + [H] (hydrogen atom); 113.2
- N-H: COc1ccc([N]C(C)=O)cn1 + [H] (hydrogen atom); 93.7
- C-H: [CH2]C(=O)Nc1ccc(OC)nc1 + [H] (hydrogen atom); 97.9
- C-H: COc1ccc(NC(C)=O)[c]n1 + [H] (hydrogen atom); 107.0

**COc1ccc(NC(C)=O)nc1**

- C-O: [CH3] (methyl radical) + CC(=O)Nc1ccc([O])cn1; 62.0
- C-O: C[O] (methoxy radical) + CC(=O)Nc1cc[c]cn1; 101.6
- C-N: COc1cc[c]nc1 + CC([NH])=O; 110.6
- C-N: COc1ccc([NH])nc1 + C[C]=O (acetyl radical); 84.4
- C-C: COc1ccc(N[C]=O)nc1 + [CH3] (methyl radical); 88.4
- C-H: [CH2]Oc1ccc(NC(C)=O)nc1 + [H] (hydrogen atom); 97.7
- C-H: COc1[c]cc(NC(C)=O)nc1 + [H] (hydrogen atom); 112.4
- C-H: COc1c[c]c(NC(C)=O)nc1 + [H] (hydrogen atom); 113.9
- N-H: COc1ccc([N]C(C)=O)nc1 + [H] (hydrogen atom); 100.9
- C-H: [CH2]C(=O)Nc1ccc(OC)cn1 + [H] (hydrogen atom); 97.9
- C-H: COc1[c]nc(NC(C)=O)cc1 + [H] (hydrogen atom); 106.7

**COc1ccc(O)cn1**

- C-O: [CH3] (methyl radical) + [O]c1ccc(O)cn1; 68.4
- C-O: C[O] (methoxy radical) + Oc1cc[c]nc1; 103.8
- C-O: COc1cc[c]cn1 + [OH] (hydroxyl radical); 110.9
- C-H: [CH2]Oc1ccc(O)cn1 + [H] (hydrogen atom); 98.2
- C-H: COc1[c]cc(O)cn1 + [H] (hydrogen atom); 114.4
- C-H: COc1c[c]c(O)cn1 + [H] (hydrogen atom); 113.4
- O-H: COc1ccc([O])cn1 + [H] (hydrogen atom); 83.6
- C-H: COc1ccc(O)[c]n1 + [H] (hydrogen atom); 107.4